## Acidities (computed, isolated molecules, 298.15 K, ±2 kJ/mol)

### O=C1CCC(C(F)F)N1

ion formed	atom	deprotonation enthalpy (kJ/mol)
O=C1CCC(C(F)F)[N-]1	N	1477.3
O=C1[CH-]CC(C(F)F)N1	C	1537.1

### CS(=O)(=O)c1nc(F)cs1

ion formed	atom	deprotonation enthalpy (kJ/mol)
[CH2-]S(=O)(=O)c1nc(F)cs1	C	1478.1

### CC(=O)C1(S)CC1

ion formed	atom	deprotonation enthalpy (kJ/mol)
CC(=O)C1([S-])CC1	S	1433.2
[CH2-]C(=O)C1(S)CC1	C	1515.4

### C=C(C)C1CCCC1=O

ion formed	atom	deprotonation enthalpy (kJ/mol)
C=C(C)[C-]1CCCC1=O	C	1469.3
C=C(C)C1CC[CH-]C1=O	C	1519.8